**Vibrations (computed, isolated molecules, harmonic)**

O=C(Nc1sc(OC(F)(F)F)nc1F)c1ccc2ncccc2c1, C14H7F4N3O2S:

Frequencies (harmonic, cm-1): 11, 22, 26, 43, 69, 82, 94, 114, 135, 172, 176, 196, 244, 254, 282, 290, 340, 354, 367, 402, 438, 448, 480, 482, 489, 508, 540, 547, 557, 580, 606, 626, 635, 639, 657, 665, 684, 739, 745, 784, 794, 810, 826, 853, 866, 912, 930, 936, 972, 976, 984, 1004, 1045, 1079, 1116, 1142, 1171, 1211, 1226, 1251, 1262, 1263, 1274, 1289, 1307, 1319, 1362, 1389, 1411, 1416, 1458, 1491, 1520, 1543, 1574, 1613, 1641, 1671, 1680, 1719, 3167, 3178, 3187, 3195, 3212, 3213, 3640
Zero-point energy: 125.3 kcal/mol
Entropy at 298.15 K (vibrations below 60 cm^-1 counted as 60): 605.9 J/(mol K)
Rotational constants (GHz): 0.904, 0.070, 0.066

O[C@@H](C1CC1)N1CC[C@@H]2CCCC[C@@H]21, C12H21NO:

Frequencies (harmonic, cm-1): 26, 56, 77, 118, 137, 169, 209, 225, 282, 292, 307, 332, 366, 403, 439, 462, 489, 558, 606, 705, 734, 773, 794, 805, 820, 841, 870, 875, 890, 925, 933, 948, 957, 968, 1008, 1022, 1036, 1051, 1054, 1070, 1071, 1073, 1111, 1113, 1128, 1136, 1167, 1177, 1200, 1211, 1226, 1229, 1238, 1253, 1278, 1285, 1292, 1306, 1331, 1346, 1351, 1360, 1373, 1378, 1384, 1393, 1396, 1409, 1413, 1474, 1478, 1482, 1490, 1492, 1501, 1504, 1525, 1535, 2886, 3012, 3019, 3021, 3026, 3028, 3034, 3047, 3060, 3065, 3065, 3072, 3077, 3085, 3106, 3144, 3149, 3176, 3229, 3242, 3831
Zero-point energy: 200.3 kcal/mol
Entropy at 298.15 K (vibrations below 60 cm^-1 counted as 60): 475.7 J/(mol K)
Rotational constants (GHz): 1.099, 0.495, 0.446

O[C@@H](C1CC1)N1CC[C@H]2CCCC[C@@H]21, C12H21NO:

Frequencies (harmonic, cm-1): 35, 59, 89, 107, 149, 184, 190, 229, 261, 300, 315, 318, 352, 400, 444, 466, 483, 520, 564, 611, 703, 780, 796, 823, 840, 854, 875, 880, 888, 914, 947, 957, 963, 968, 1005, 1014, 1025, 1052, 1069, 1077, 1080, 1102, 1120, 1137, 1139, 1159, 1170, 1182, 1202, 1218, 1220, 1226, 1244, 1264, 1272, 1282, 1301, 1307, 1326, 1330, 1341, 1351, 1366, 1375, 1381, 1392, 1393, 1412, 1424, 1474, 1475, 1489, 1492, 1495, 1501, 1507, 1521, 1531, 2940, 3005, 3005, 3017, 3021, 3024, 3026, 3029, 3049, 3070, 3071, 3074, 3075, 3082, 3109, 3139, 3151, 3173, 3228, 3244, 3832
Zero-point energy: 200.2 kcal/mol
Entropy at 298.15 K (vibrations below 60 cm^-1 counted as 60): 477.1 J/(mol K)
Rotational constants (GHz): 1.375, 0.407, 0.365

CC(C)(C)c1nc([N+](=O)[O-])co1, C7H10N2O3:

Frequencies (harmonic, cm-1): 28, 60, 116, 130, 209, 222, 240, 274, 276, 291, 340, 341, 436, 439, 480, 557, 607, 630, 754, 778, 824, 830, 851, 945, 956, 964, 973, 1006, 1056, 1057, 1143, 1158, 1234, 1249, 1266, 1321, 1364, 1402, 1409, 1416, 1435, 1485, 1492, 1495, 1508, 1511, 1524, 1590, 1620, 1627, 3038, 3039, 3047, 3118, 3120, 3124, 3127, 3128, 3136, 3319
Zero-point energy: 108.8 kcal/mol
Entropy at 298.15 K (vibrations below 60 cm^-1 counted as 60): 442.3 J/(mol K)
Rotational constants (GHz): 2.227, 0.538, 0.479